Computed reaction enthalpies from bond strengths (gas phase, 298.15 K, bond dissociation enthalpies in kcal/mol, ±0.5 kcal/mol)

COc1c[nH]c(O)n1 + hydrogen bromide, Br → Oc1nc(Br)c[nH]1 + methanol, CO: ΔH 3.4 kcal/mol
  broken: C-O in COc1c[nH]c(O)n1 106.4, Br-H in hydrogen bromide, Br 87.2
  formed: C-Br in Oc1nc(Br)c[nH]1 85.5, O-H in methanol, CO 104.7

FCCC(F)(F)F + chlorine, ClCl → hydrogen chloride, Cl + FCC(Cl)C(F)(F)F: ΔH -23.4 kcal/mol
  broken: H-C in FCCC(F)(F)F 103.6, Cl-Cl in chlorine, ClCl 57.8
  formed: H-Cl in hydrogen chloride, Cl 103.0, C-Cl in FCC(Cl)C(F)(F)F 81.8